**Calculated effects of one substituent (gas phase, 298.15 K, ±0.5 kcal/mol)**

**Bond dissociation enthalpy**

substituent: molecule, product, bond dissociation enthalpy (kcal/mol)
acetoxy: C=Cc1ccc(OC(C)=O)s1, C=Cc1c[c]c(OC(C)=O)s1 + [H], 116.3
ethyl: C=Cc1ccc(CC)s1, C=Cc1c[c]c(CC)s1 + [H], 115.3
mercapto: C=Cc1ccc(S)s1, C=Cc1c[c]c(S)s1 + [H], 116.3
acetamido: C=Cc1ccc(NC(C)=O)s1, C=Cc1c[c]c(NC(C)=O)s1 + [H], 116.1
carboxy: C=Cc1ccc(C(=O)O)s1, C=Cc1c[c]c(C(=O)O)s1 + [H], 116.8
bromo: C=Cc1ccc(Br)s1, C=Cc1c[c]c(Br)s1 + [H], 116.9
vinyl: C=Cc1ccc(C=C)s1, C=Cc1[c]cc(C=C)s1 + [H], 115.7
cyano: C=Cc1ccc(C#N)s1, C=Cc1c[c]c(C#N)s1 + [H], 117.1

**Proton affinity**

substituent: molecule, product, proton affinity (kcal/mol)
acetyl: CC(=O)CNC(=O)NCC(N)=O, CC(=O)CNC(=[OH+])NCC(N)=O, 226.3
trifluoromethyl: NC(=O)CNC(=O)NCC(F)(F)F, NC(=O)CNC(=[OH+])NCC(F)(F)F, 220.9
fluoro: NC(=O)CNC(=O)NCF, NC(=O)CNC(=[OH+])NCF, 221.7
methoxycarbonyl: COC(=O)CNC(=O)NCC(N)=O, COC(=O)CNC(=[OH+])NCC(N)=O, 227.6
acetoxy: CC(=O)OCNC(=O)NCC(N)=O, CC(=O)OCNC(=[OH+])NCC(N)=O, 227.8
dimethylamino: CN(C)CNC(=O)NCC(N)=O, CN(C)CNC(=[OH+])NCC(N)=O, 231.0
cyano: N#CCNC(=O)NCC(N)=O, N#CCNC(=[OH+])NCC(N)=O, 218.0
amino: NCNC(=O)NCC(N)=O, NCNC(=[OH+])NCC(N)=O, 229.1